Computed bonds broken and formed (gas phase, 298.15 K, bond dissociation enthalpies in kcal/mol, ±0.5 kcal/mol)

OCCCCl + C (methane) -> CCCO (1-propanol) + CCl (chloromethane); broken C-C in OCCCCl 89.6, C-H in C (methane) 104.7; formed C-C in CCCO (1-propanol) 89.7, C-H in CCl (chloromethane) 99.1; ΔH 194.3 - 188.8 = 5.5 kcal/mol

NC1C=COC=C1 + [H][H] (hydrogen) -> N (ammonia) + C1=COC=CC1; broken N-C in NC1C=COC=C1 62.3, H-H in [H][H] (hydrogen) 104.1; formed N-H in N (ammonia) 107.2, C-H in C1=COC=CC1 74.2; ΔH 166.4 - 181.4 = -15.0 kcal/mol

CSCBr + [H][H] (hydrogen) -> CBr (bromomethane) + CS (methanethiol); broken C-S in CSCBr 72.4, H-H in [H][H] (hydrogen) 104.1; formed C-H in CBr (bromomethane) 100.6, S-H in CS (methanethiol) 86.1; ΔH 176.5 - 186.7 = -10.2 kcal/mol

CC(C)(C)CC(=O)Cl + ClCl (chlorine) -> CC(C)(C)Cl + O=C(Cl)CCl; broken C-C in CC(C)(C)CC(=O)Cl 82.8, Cl-Cl in ClCl (chlorine) 57.8; formed C-Cl in CC(C)(C)Cl 85.4, C-Cl in O=C(Cl)CCl 75.3; ΔH 140.6 - 160.7 = -20.1 kcal/mol

NC=CCC(N)=O + S (hydrogen sulfide) -> NC=CCS + NC=O (formamide); broken C-C in NC=CCC(N)=O 72.4, S-H in S (hydrogen sulfide) 90.9; formed C-S in NC=CCS 58.2, C-H in NC=O (formamide) 93.8; ΔH 163.3 - 152.0 = 11.3 kcal/mol

CC(=O)C1CCCC1F + C (methane) -> CC (ethane) + O=CC1CCCC1F; broken C-C in CC(=O)C1CCCC1F 85.2, C-H in C (methane) 104.7; formed C-C in CC (ethane) 90.0, C-H in O=CC1CCCC1F 89.4; ΔH 189.9 - 179.4 = 10.5 kcal/mol

C=CC(OC#N)C(=O)O + N (ammonia) -> N#CN + C=CC(O)C(=O)O; broken C-O in C=CC(OC#N)C(=O)O 106.7, N-H in N (ammonia) 107.2; formed C-N in N#CN 116.9, O-H in C=CC(O)C(=O)O 109.3; ΔH 213.9 - 226.2 = -12.3 kcal/mol